## Tautomeric equilibria, calculated (isolated molecules, 298.15 K, ±0.4 to 0.9 kcal/mol)

| tautomer A | tautomer B | ΔH (A to B) (kcal/mol) | ΔG (A to B) (kcal/mol) | B at equilibrium (%) |
| --- | --- | --- | --- | --- |
| OCC#CC1C=C(C(O)=NC2CCCNC2)C=CC1=S | O=C(NC1CCCNC1)c1ccc(S)c(C#CCO)c1 | -45.8 | -45.9 | >99 |
| O=C(NC1CCCNC1)C1=CC(C#CCO)C(=S)C=C1 | O=C(NC1CCCNC1)c1ccc(S)c(C#CCO)c1 | -30.9 | -31.2 | >99 |
| O=C(NC1CCCNC1)C1C=CC(=S)C(C#CCO)=C1 | O=C(NC1CCCNC1)c1ccc(S)c(C#CCO)c1 | -27.1 | -27.2 | >99 |
| OCC#Cc1cc(C(O)=NC2CCCNC2)ccc1S | O=C(NC1CCCNC1)c1ccc(S)c(C#CCO)c1 | -13.3 | -14.1 | >99 |
| N#CC1C=CC=C(CN)C1=O | N#Cc1cccc(CN)c1O | -28.5 | -27.3 | >99 |
| C#Cc1ccc(OC(=C)O)nn1 | C#Cc1ccc(OC(C)=O)nn1 | -20.4 | -21.4 | >99 |
| CC(C)C(N)C=[N+]([O-])O | CC(C)C(N)C[N+](=O)[O-] | -11.6 | -11.4 | >99 |
| C=CC(CN)C(=O)NCOC(=C)O | C=CC(CN)C(=O)NCOC(C)=O | -27.9 | -29.0 | >99 |
| C=CC(CN)=C(O)NCOC(C)=O | C=CC(CN)C(=O)NCOC(C)=O | -17.2 | -18.1 | >99 |
| C=CC(CN)C(O)=NCOC(=C)O | C=CC(CN)C(=O)NCOC(C)=O | -37.6 | -39.6 | >99 |
| C=CC(CN)=C(O)NCOC(=C)O | C=CC(CN)C(=O)NCOC(C)=O | -44.9 | -46.9 | >99 |
| Oc1ccccc1-c1ccncc1 | O=C1C=CC=CC1c1ccncc1 | 22.4 | 21.9 | <1 |
| O=C1CC=CC=C1c1ccncc1 | O=C1C=CC=CC1c1ccncc1 | 3.6 | 3.9 | <1 |
| O=C1C=CC=CC1=C1C=CNC=C1 | O=C1C=CC=CC1c1ccncc1 | 0.6 | 0.3 | 36 |
| O=C1C=CCC=C1c1ccncc1 | O=C1C=CC=CC1c1ccncc1 | 4.8 | 4.8 | <1 |